# Calculated bonds broken and formed (isolated molecules, 298.15 K, bond dissociation enthalpies in kcal/mol, ±0.5 kcal/mol)

CCC#CCBr + OO (hydrogen peroxide) -> OCCC#CCBr + O (water): ΔH -62.3 kcal/mol
  broken: C-H in CCC#CCBr 102.5, O-O in OO (hydrogen peroxide) 50.1
  formed: C-O in OCCC#CCBr 96.3, H-O in O (water) 118.6